Vibrations of C=C(NC(C)=O)c1nnn(CN[C@H]2CCN(C(N)=O)C2)c1C#N, C13H18N8O2, calculated (gas phase, harmonic)

Vibrational wavenumbers, cm⁻¹: 10, 20, 32, 41, 50, 59, 63, 91, 98, 114, 125, 135, 166, 180, 210, 232, 246, 256, 273, 310, 327, 368, 384, 403, 414, 442, 457, 472, 517, 532, 551, 566, 581, 583, 594, 629, 643, 652, 679, 692, 728, 729, 742, 774, 779, 806, 819, 866, 889, 897, 932, 951, 969, 990, 1004, 1042, 1055, 1056, 1058, 1066, 1098, 1126, 1147, 1183, 1198, 1210, 1229, 1234, 1248, 1260, 1271, 1279, 1291, 1304, 1332, 1338, 1355, 1361, 1383, 1395, 1406, 1409, 1441, 1462, 1477, 1480, 1491, 1495, 1498, 1518, 1532, 1548, 1565, 1610, 1633, 1692, 1746, 1758, 2281, 3030, 3036, 3056, 3064, 3076, 3086, 3089, 3135, 3139, 3150, 3159, 3173, 3190, 3303, 3538, 3590, 3606, 3710
Zero-point energy: 866 kJ/mol
Entropy at 298.15 K (vibrations below 60 cm^-1 counted as 60): 657.7 J/(mol K)
Rotational constants (GHz): 0.472, 0.162, 0.148